Calculated isomers of C8H14F2NO2P (isolated molecules, 298.15 K, ±1 kJ/mol):

isomer	ΔH relative to the lowest isomer listed (kJ/mol)
CP(C)C(F)(F)[C@H]1C[C@H](/C=N/O)CO1	0.0
CP(C)C(F)(F)[C@H]1C[C@H](/C=N\O)CO1	0.8
CP(C)C(F)(F)[C@H]1C[C@@H](/C=N/O)CO1	1.2
CP(C)C(F)(F)[C@H]1C[C@@H](/C=N\O)CO1	1.4